**Computed tautomers (gas phase, 298.15 K, ±0.5 kcal/mol)**

{"tautomer_a": "NCCCC(C=O)CC=O", "tautomer_b": "NCCCC(=CO)CC=O", "delta_h_a_to_b_kcal_per_mol": 4.7, "delta_g_a_to_b_kcal_per_mol": 5.2, "b_at_equilibrium": "<1"}
{"tautomer_a": "NCCCC(C=O)CC=O", "tautomer_b": "NCCCC(C=CO)=CO", "delta_h_a_to_b_kcal_per_mol": 9.3, "delta_g_a_to_b_kcal_per_mol": 9.8, "b_at_equilibrium": "<1"}
{"tautomer_a": "NCCCC(C=O)CC=O", "tautomer_b": "NCCCC(C=O)C=CO", "delta_h_a_to_b_kcal_per_mol": 9.0, "delta_g_a_to_b_kcal_per_mol": 7.3, "b_at_equilibrium": "<1"}
{"tautomer_a": "C=Cc1cc(O)cc(C(=O)OC)c1", "tautomer_b": "C=CC1=CC(C(=O)OC)=CC(=O)C1", "delta_h_a_to_b_kcal_per_mol": 16.4, "delta_g_a_to_b_kcal_per_mol": 16.0, "b_at_equilibrium": "<1"}